Bond dissociation enthalpies of C#CCC(C=O)C=CP(C)C, calculated (gas phase, 298.15 K, machine-learned potential, ±2 kJ/mol):

| bond | radicals formed | bond dissociation enthalpy (kJ/mol) |
| --- | --- | --- |
| C-H | [C]#CCC(C=O)C=CP(C)C + hydrogen atom ([H]) | 557 |
| C-C | [C]#C + [CH2]C(C=O)C=CP(C)C | 525 |
| C-H | C#CCC([C]=CP(C)C)C=O + hydrogen atom ([H]) | 446 |
| C-H | C#CCC(C=O)C=[C]P(C)C + hydrogen atom ([H]) | 425 |
| C-H | C#CCC(C=O)C=CP([CH2])C + hydrogen atom ([H]) | 409 |
| C-C | C#CC[CH]C=O + [CH]=CP(C)C | 379 |
| C-H | C#CCC([C]=O)C=CP(C)C + hydrogen atom ([H]) | 378 |
| C-H | C#C[CH]C(C=O)C=CP(C)C + hydrogen atom ([H]) | 376 |
| C-P | [CH]=CC(C=O)CC#C + C[P]C | 356 |
| C-H | C#CC[C](C=O)C=CP(C)C + hydrogen atom ([H]) | 318 |
| C-P | C#CCC(C=O)C=C[P]C + methyl radical ([CH3]) | 294 |
| C-C | C#CC[CH]C=CP(C)C + formyl radical ([CH]=O) | 284 |
| C-C | C#C[CH2] + CP(C)C=C[CH]C=O | 236 |